Reaction enthalpies from bond strengths (computed, isolated molecules, 298.15 K, bond dissociation enthalpies in kJ/mol, ±3 kJ/mol)

OCc1cscc1Cc1ccccc1 + water (O) → phenol (Oc1ccccc1) + Cc1cscc1CO: ΔH 39.0 kJ/mol
  broken: C-C in OCc1cscc1Cc1ccccc1 386.2, O-H in water (O) 496.4
  formed: C-O in phenol (Oc1ccccc1) 465.9, C-H in Cc1cscc1CO 377.7